# Geometry, calculated (isolated molecules, Å, at the energy minimum)

## NC(N)c1nc([C@@](O)(B(O)O)c2nnsn2)no1, C5H8BN7O4S

Rotational constants (GHz): 0.513, 0.285, 0.237

26
C5H8BN7O4S
B 0.827 -0.061 2.500
N -0.628 2.326 1.427
C 0.051 -0.846 -1.562
H -2.170 -1.343 2.121
C -0.491 -0.695 0.431
O 1.685 0.943 2.254
H 2.557 -0.513 -2.203
H 1.281 1.651 1.736
S -2.958 2.886 1.556
O 1.195 -1.084 3.298
O -1.406 -1.037 2.620
H 2.228 -2.019 -2.750
O -0.624 -1.955 -1.267
C -1.342 1.191 1.699
H 0.671 1.306 -2.685
N -2.650 1.320 1.800
N -0.989 -1.848 0.085
H 0.904 0.810 -4.229
C 0.656 -0.705 -2.929
N 0.378 0.633 -3.383
H 0.464 -1.698 3.419
H 0.162 -1.418 -3.587
N 0.172 -0.024 -0.567
N 2.078 -1.034 -2.928
C -0.653 -0.149 1.824
N -1.399 3.362 1.319

## C[Si](C)(C)/C=N\C(=O)Cc1ccc([N+](=O)[O-])cc1, C12H16N2O3Si

Rotational constants (GHz): 0.591, 0.238, 0.202

34
C12H16N2O3Si
C 0.941 -1.852 -0.952
H -0.649 -3.304 -1.123
H 3.161 0.672 -1.486
C -0.270 -0.588 -3.123
H 1.296 0.860 -2.950
C -0.981 1.341 0.180
O -2.469 -3.332 -2.661
H 0.580 3.200 2.388
H -0.246 1.967 -0.322
H -2.868 0.669 2.766
C 0.978 -0.043 2.219
H 0.948 -0.694 3.099
H -1.128 3.295 2.853
H -0.756 -0.121 -3.964
H 3.421 -0.815 -0.545
C 2.697 -0.047 -0.815
Si -0.561 1.064 1.972
H -2.107 -0.850 2.300
C 2.293 0.695 0.446
H -1.706 -0.097 3.845
C -0.209 -2.397 -1.505
C -1.934 0.106 2.798
H 1.415 -2.341 -0.112
H -1.950 1.843 0.123
H 0.031 2.489 3.910
C -0.796 -1.749 -2.582
O -2.496 -1.747 -4.138
C 0.877 -0.053 -2.551
C -0.238 2.664 2.867
H -1.066 0.399 -0.365
N 2.066 -0.144 1.550
C 1.490 -0.674 -1.463
N -2.013 -2.319 -3.173
O 2.246 1.903 0.516

## NC(=O)c1nncc2ccnnc12, C7H5N5O

Rotational constants (GHz): 1.393, 0.763, 0.509

18
C7H5N5O
O -1.309 0.978 -2.531
N 2.355 1.170 -0.679
H -0.094 -0.650 3.111
C 1.901 0.612 1.621
N -1.419 -1.025 1.625
C 0.330 0.243 -0.138
C -0.295 -0.524 2.054
H -2.611 -1.733 -1.673
H 2.223 0.562 2.651
C -0.954 -0.254 -0.525
H 3.675 1.547 0.849
C 0.654 0.122 1.215
H -2.811 -0.920 -3.184
C -1.517 -0.042 -1.914
C 2.697 1.140 0.638
N 1.192 0.735 -1.069
N -2.264 -1.085 -2.358
N -1.753 -0.874 0.307

## O=C(O)C[C@@H]1COC(=O)[C@@H]1c1ccccc1, C12H12O4

Rotational constants (GHz): 0.602, 0.542, 0.351

28
C12H12O4
O 2.288 2.586 1.063
H 3.036 -1.526 1.133
H -0.236 -1.660 -0.075
H -1.029 1.234 -1.755
C 0.648 -1.669 -0.715
H 0.071 0.726 2.353
O -0.732 -2.425 -2.470
C 2.064 1.434 0.846
H -4.056 1.036 1.272
C -2.027 0.855 1.952
H -2.298 0.764 2.994
O 2.649 0.436 1.562
H 1.085 -2.667 -0.626
H -3.410 1.292 -1.106
H 1.416 -1.202 1.784
H 2.478 -0.605 -1.004
C -3.014 1.012 0.985
O 0.585 -0.668 -2.909
C -2.651 1.152 -0.350
C 1.126 0.839 -0.196
C 2.192 -0.842 1.105
C 0.192 -1.504 -2.138
C -0.686 0.825 1.585
H 1.255 1.375 -1.132
C -0.314 0.947 0.245
C -1.310 1.121 -0.716
C 1.646 -0.609 -0.299
H -0.968 -2.256 -3.391

## O=C(O)C[C@@H]1COC(=O)[C@H]1c1ccccc1, C12H12O4

Rotational constants (GHz): 0.701, 0.377, 0.277

28
C12H12O4
H 0.448 -0.068 -1.515
H -1.043 0.239 2.417
H 0.028 -2.064 -2.774
H -1.679 0.826 -0.524
C 0.688 0.112 1.158
C 0.368 1.791 2.870
O 2.040 -2.552 0.865
H -3.468 1.052 -3.474
C 1.166 -2.180 0.142
C -0.288 -0.732 -1.055
H -1.088 -2.695 -1.541
O -3.275 0.861 -2.547
C 1.603 2.349 2.563
O 0.919 -2.754 -1.061
C -2.070 0.262 -2.522
O -1.427 0.046 -3.516
H 3.350 2.208 1.322
H -2.420 -0.747 -0.700
C 1.929 0.675 0.860
C -0.185 -2.103 -1.713
C 2.383 1.786 1.557
C -0.085 0.677 2.170
H 2.550 0.233 0.091
H 1.959 3.211 3.108
C 0.166 -1.052 0.371
C -1.656 -0.089 -1.120
H -0.672 -1.507 0.912
H -0.240 2.217 3.656